Isomers, computed (isolated molecules, 298.15 K):

C14H16F4O2 (±0.3 kcal/mol):

isomer: relative enthalpy (kcal/mol)
C=Cc1ccc([C@@H](OCF)[C@@H](C)O)c(C)c1C(F)(F)F: 0.0
C=Cc1ccc([C@@H](OCF)[C@H](C)O)c(C)c1C(F)(F)F: 1.0

C6H11NO2S (±0.5 kcal/mol):

CS[C@@H]1CCN(O)C(=O)C1: 20.9
CSN1C[C@@H](CO)CC1=O: 0.0
CO[C@@H]1CCN(S)C(=O)C1: 10.5
CO[C@@H]1CC(=O)N(SC)C1: 9.4
O=C1C[C@@H](CO)CCN1S: 2.1
CON1CC[C@@H](S)CC1=O: 31.9

C15H24ClN3O2 (±0.9 kcal/mol):

CNC1(/C=N/c2cnoc2OC[C@@H](Cl)C(C)C)CCCC1: 25.1
C=C(N(C)C)[C@@]1(Cl)C[C@@](C(=O)CC)(C(=O)NC2CC2)CN1: 0.0